**Computed bond dissociation enthalpy by substituent (isolated molecules, 298.15 K, ±0.5 kcal/mol)**

| substituent | molecule | product | bond dissociation enthalpy (kcal/mol) |
| --- | --- | --- | --- |
| methylsulfonyl | CS(=O)(=O)CS(=O)(=O)NCCN | CS(=O)(=O)CS(=O)(=O)N[CH]CN + [H] | 93.2 |
| phenyl | NCCNS(=O)(=O)Cc1ccccc1 | NC[CH]NS(=O)(=O)Cc1ccccc1 + [H] | 93.7 |
| carboxy | NCCNS(=O)(=O)CC(=O)O | NC[CH]NS(=O)(=O)CC(=O)O + [H] | 93.8 |
| nitro | NCCNS(=O)(=O)C[N+](=O)[O-] | NC[CH]NS(=O)(=O)C[N+](=O)[O-] + [H] | 94.2 |
| vinyl | C=CCS(=O)(=O)NCCN | C=CCS(=O)(=O)N[CH]CN + [H] | 94.4 |

| substituent | molecule | product | bond dissociation enthalpy (kcal/mol) |
| --- | --- | --- | --- |
| 4-pyridyl | CS(=O)CCc1ccncc1 | CS(=O)C[CH]c1ccncc1 + [H] | 88.2 |
| acetyl | CC(=O)CCS(C)=O | CC(=O)[CH]CS(C)=O + [H] | 90.7 |
| silyl | CS(=O)CC[SiH3] | CS(=O)C[CH][SiH3] + [H] | 97.1 |
| fluoromethyl | CS(=O)CCCF | CS(=O)C[CH]CF + [H] | 98.4 |
| trifluoromethyl | CS(=O)CCC(F)(F)F | CS(=O)C[CH]C(F)(F)F + [H] | 101.6 |

| substituent | molecule | product | bond dissociation enthalpy (kcal/mol) |
| --- | --- | --- | --- |
| amino | CC(C)c1ccncc1N | CC(C)c1[c]cncc1N + [H] | 111.8 |
| ethyl | CCc1cnccc1C(C)C | CCc1cnc[c]c1C(C)C + [H] | 112.0 |
| methoxy | COc1cnccc1C(C)C | COc1cnc[c]c1C(C)C + [H] | 112.0 |
| acetyl | CC(=O)c1cnccc1C(C)C | CC(=O)c1cnc[c]c1C(C)C + [H] | 112.0 |
| cyano | CC(C)c1ccncc1C#N | CC(C)c1[c]cncc1C#N + [H] | 113.1 |